**Electron affinities of radicals, computed (gas phase, 298.15 K, ±1.9 kJ/mol)**

| radical | anion | electron affinity (kJ/mol) |
| --- | --- | --- |
| CSCNC[NH] | CSCNC[NH-] | 117.5 |
| CSCN[CH]C(N)=O | CSCN[CH-]C(N)=O | 130.0 |
| CSCN[CH]C=O | CSCN[CH-]C=O | 139.7 |
| [CH2]C(=O)NCNCSC | [CH2-]C(=O)NCNCSC | 148.0 |
| CSCN[CH]S(C)(=O)=O | CSCN[CH-]S(C)(=O)=O | 160.7 |
| [CH2]C(=O)OCNCSC | [CH2-]C(=O)OCNCSC | 195.8 |
| CSCNC[O] | CSCNC[O-] | 219.7 |
| [CH2]S(=O)(=O)CNCSC | [CH2-]S(=O)(=O)CNCSC | 242.4 |
| CSCNCC([NH])=O | CSCNCC([NH-])=O | 312.9 |